Computed enthalpies of homolysis (gas phase, 298.15 K, from a machine-learned potential, ±0.5 kcal/mol)

N#CCOC(=O)CO

bond: radicals formed | enthalpy of homolysis (kcal/mol)
C-O: [CH2]C#N + [O]C(=O)CO | 78.7
C-H: N#CCOC(=O)[CH]O + hydrogen atom ([H]) | 84.1
C-O: [CH2]C(=O)OCC#N + hydroxyl radical ([OH]) | 89.8
C-H: N#C[CH]OC(=O)CO + hydrogen atom ([H]) | 91.1
C-C: N#CCO[C]=O + [CH2]O | 92.0
C-O: N#CC[O] + O=[C]CO | 100.7
O-H: N#CCOC(=O)C[O] + hydrogen atom ([H]) | 109.5
C-C: [C]#N + [CH2]OC(=O)CO | 113.8

N#CCOC(=O)COS(=O)(=O)O

C-O: [CH2]C#N + [O]C(=O)COS(=O)(=O)O | 81.0
C-O: [CH2]C(=O)OCC#N + [O]S(=O)(=O)O | 85.0
O-S: N#CCOC(=O)C[O] + O=[S](=O)O | 87.9
C-H: N#C[CH]OC(=O)COS(=O)(=O)O + hydrogen atom ([H]) | 92.3
C-H: N#CCOC(=O)[CH]OS(=O)(=O)O + hydrogen atom ([H]) | 93.6
O-S: N#CCOC(=O)CO[S](=O)=O + hydroxyl radical ([OH]) | 96.0
C-C: N#CCO[C]=O + [CH2]OS(=O)(=O)O | 96.2
C-O: N#CC[O] + O=[C]COS(=O)(=O)O | 101.8
C-C: [C]#N + [CH2]OC(=O)COS(=O)(=O)O | 113.3
O-H: N#CCOC(=O)COS([O])(=O)=O + hydrogen atom ([H]) | 114.6